Geometry, computed (gas phase, Å, at the energy minimum)

N#C[C@@H]1c2cc(SCO)ccc2[C@@H]1CN, C11H12N2OS

Rotational constants (GHz): 1.078, 0.292, 0.242

27
N#C[C@@H]1c2cc(SCO)ccc2[C@@H]1CN
H -0.093 1.308 2.760
C -1.645 -0.163 2.647
O 1.503 0.645 -4.247
C -2.256 1.300 0.215
S 2.557 -1.291 -2.659
H -0.601 2.474 0.701
H 2.777 -2.219 -0.068
N -2.605 0.728 3.293
C 0.725 0.247 -1.228
H 1.787 -1.322 -4.854
H -3.175 0.211 3.948
C -0.525 0.640 2.015
C 1.688 -0.770 -1.210
C -0.878 1.421 0.672
C 2.033 -1.434 -0.020
H -2.090 -0.818 1.888
C 0.141 0.513 -0.004
H -3.240 1.112 2.606
C 1.439 -1.125 1.203
H 0.445 -0.989 -3.740
H -1.205 -0.807 3.409
H 2.421 0.904 -4.367
C 1.473 -0.738 -3.988
C 0.472 -0.134 1.172
N -3.359 1.181 -0.113
H 1.726 -1.654 2.101
H 0.484 0.783 -2.134

N#C[C@@H]1c2cc(SCO)ccc2[C@H]1CN, C11H12N2OS

Rotational constants (GHz): 0.845, 0.323, 0.267

27
N#C[C@@H]1c2cc(SCO)ccc2[C@H]1CN
H -1.918 0.165 2.416
N -0.675 3.319 2.262
C -0.485 -1.315 3.043
C -0.090 -0.184 -1.985
H 1.062 0.667 2.166
H 1.140 1.437 -1.227
C -0.942 -0.589 0.595
H -1.356 -1.838 -2.482
H 0.734 -2.346 1.765
C 0.419 0.668 -0.994
C 0.949 1.649 -3.810
C -1.431 -1.451 -0.372
S 0.368 -0.052 -3.688
H 0.915 1.871 -4.878
H 0.258 2.304 -3.285
C -0.048 0.420 0.282
C -0.989 -1.218 -1.675
H -2.129 -2.250 -0.165
C -0.326 2.241 2.026
N 0.817 -1.827 2.629
O 2.225 1.883 -3.265
C 0.088 0.878 1.727
H -0.375 -0.870 4.033
H 1.188 -2.460 3.323
H -1.260 -2.087 3.119
H 2.830 1.236 -3.637
C -0.969 -0.251 2.077

N#C[C@@H]1c2nnoc2CCC[C@H]1NCS(=O)(=O)NC(F)(F)F, C10H12F3N5O3S

Rotational constants (GHz): 0.502, 0.145, 0.143

34
N#C[C@@H]1c2nnoc2CCC[C@H]1NCS(=O)(=O)NC(F)(F)F
H -0.309 -2.636 0.535
N 2.814 1.849 0.639
H 1.401 -0.577 0.576
F 4.911 2.642 0.096
N -2.239 -1.343 -3.226
H -2.610 -3.498 0.020
C -1.940 -0.428 -1.292
N -3.677 1.375 1.076
F 4.682 1.215 1.676
H -1.791 -0.531 2.194
C -1.579 0.645 -0.322
C -2.301 -1.709 -1.042
H -0.254 1.097 1.264
N 0.685 -0.274 -0.069
H -1.281 -2.962 1.957
O -2.503 -2.317 -2.208
C -0.479 0.205 0.670
N -1.916 -0.271 -2.654
F 4.388 0.615 -0.383
H 2.585 2.455 1.416
H -0.116 -0.969 2.396
C -2.430 -2.447 0.239
O 0.757 2.909 -0.123
H -3.302 -2.070 0.778
H 2.123 0.004 -1.534
S 1.837 2.159 -0.685
C -1.174 -2.294 1.102
O 2.614 2.653 -1.767
H -1.227 1.515 -0.876
C 4.199 1.595 0.496
C -2.757 1.079 0.442
H 0.549 0.695 -1.928
C 1.254 0.510 -1.116
C -0.913 -0.889 1.653